# Electron affinities of radicals, computed (isolated molecules, 298.15 K, machine-learned potential, ±0.4 kcal/mol)

radical: anion; electron affinity (kcal/mol)
[NH]C(=C=O)CCN: [NH-]C(=C=O)CCN; 27.5
[NH]CCC(N)=C=O: [NH-]CCC(N)=C=O; 31.9